Relaxed molecules: calculated positions (Å); atoms in the order of the SMILES, hydrogens last

atom	x (Å)	y (Å)	z (Å)
N1	2.135	0.276	4.215
C2	1.945	0.018	2.791
C3	1.012	0.979	2.063
C4	0.869	0.654	0.584
C5	-0.054	1.622	-0.143
C6	-0.203	1.315	-1.636
C7	-0.843	-0.023	-1.891
C8	-0.088	-1.120	-2.305
C9	-0.680	-2.365	-2.498
C10	-2.042	-2.529	-2.279
C11	-2.807	-1.443	-1.869
C12	-2.211	-0.202	-1.678
H13	1.245	0.242	4.694
H14	2.494	1.213	4.351
H15	1.570	-1.001	2.683
H16	2.926	0.037	2.313
H17	1.387	2.001	2.182
H18	0.027	0.951	2.540
H19	0.492	-0.366	0.469
H20	1.855	0.674	0.111
H21	-1.042	1.601	0.326
H22	0.327	2.640	-0.027
H23	-0.803	2.098	-2.104
H24	0.781	1.341	-2.109
H25	0.974	-0.997	-2.476
H26	-0.077	-3.202	-2.820
H27	-2.505	-3.494	-2.429
H28	-3.870	-1.561	-1.702
H29	-2.813	0.641	-1.361

Bonds of each atom but hydrogen, with their lengths:
N1: C2 1.460, H13 1.011, H14 1.013
C2: N1 1.460, C3 1.524, H15 1.091, H16 1.091
C3: C2 1.524, C4 1.521, H17 1.095, H18 1.095
C4: C3 1.521, C5 1.522, H19 1.094, H20 1.094
C5: C4 1.522, C6 1.532, H21 1.094, H22 1.093
C6: C5 1.532, C7 1.505, H23 1.092, H24 1.092
C7: C6 1.505, C8 1.395, C12 1.396
C8: C7 1.395, C9 1.392, H25 1.083
C9: C8 1.392, C10 1.389, H26 1.081
C10: C9 1.389, C11 1.390, H27 1.081
C11: C10 1.390, C12 1.390, H28 1.082
C12: C7 1.396, C11 1.390, H29 1.083

Aromatic bonds: C7:C8, C7:C12, C8:C9, C9:C10, C10:C11, C11:C12

SMILES: NCCCCCc1ccccc1

---

atom	x (Å)	y (Å)	z (Å)
C1	-0.693	-1.101	-3.911
C2	-0.876	-0.144	-3.204
C3	-1.055	1.030	-2.352
C4	0.251	1.757	-2.165
O5	0.275	2.769	-1.161
C6	1.072	1.599	-0.956
C7	0.693	0.703	0.167
C8	-0.355	1.016	1.025
C9	-0.691	0.152	2.064
C10	0.006	-1.035	2.268
C11	-0.346	-1.962	3.397
C12	1.060	-1.338	1.402
C13	1.403	-0.481	0.368
H14	-0.544	-1.950	-4.533
H15	-1.451	0.732	-1.383
H16	-1.778	1.708	-2.809
H17	0.759	2.031	-3.084
H18	2.137	1.773	-1.066
H19	-0.898	1.939	0.878
H20	-1.509	0.408	2.726
H21	0.431	-1.954	4.163
H22	-1.283	-1.670	3.867
H23	-0.447	-2.988	3.044
H24	1.616	-2.257	1.543
H25	2.224	-0.733	-0.291

Bonds of each atom but hydrogen, with their lengths:
C1: C2 1.204, H14 1.063
C2: C1 1.204, C3 1.462
C3: C2 1.462, C4 1.506, H15 1.088, H16 1.091
C4: C3 1.506, O5 1.426, C6 1.470, H17 1.085
O5: C4 1.426, C6 1.430
C6: C4 1.470, O5 1.430, C7 1.486, H18 1.085
C7: C6 1.486, C8 1.390, C13 1.395
C8: C7 1.390, C9 1.392, H19 1.081
C9: C8 1.392, C10 1.392, H20 1.083
C10: C9 1.392, C11 1.503, C12 1.397
C11: C10 1.503, H21 1.091, H22 1.088, H23 1.090
C12: C10 1.397, C13 1.386, H24 1.083
C13: C7 1.395, C12 1.386, H25 1.083

Triple bond: C1#C2
Aromatic bonds: C7:C8, C7:C13, C8:C9, C9:C10, C10:C12, C12:C13

SMILES: C#CC[C@H]1O[C@H]1c1ccc(C)cc1

---

atom	x (Å)	y (Å)	z (Å)
O1	1.721	-2.300	1.903
N2	1.475	-2.064	0.729
O3	2.029	-2.557	-0.243
N4	0.453	-1.192	0.482
C5	0.032	-0.327	1.581
C6	-0.846	0.678	0.849
C7	-0.107	0.867	-0.478
C8	-0.973	1.438	-1.569
F9	-2.048	0.679	-1.810
F10	-1.413	2.659	-1.247
F11	-0.296	1.543	-2.719
C12	0.434	-0.526	-0.823
H13	0.898	0.147	2.049
H14	-0.496	-0.900	2.335
H15	-0.964	1.606	1.400
H16	-1.830	0.249	0.667
H17	0.721	1.564	-0.347
H18	1.432	-0.501	-1.251
H19	-0.220	-1.063	-1.507

Bonds of each atom but hydrogen, with their lengths:
O1: N2 1.222
N2: O1 1.222, O3 1.223, N4 1.366
O3: N2 1.223
N4: N2 1.366, C5 1.461, C12 1.465
C5: N4 1.461, C6 1.522, H13 1.093, H14 1.084
C6: C5 1.522, C7 1.531, H15 1.086, H16 1.089
C7: C6 1.531, C8 1.505, C12 1.534, H17 1.090
C8: C7 1.505, F9 1.338, F10 1.337, F11 1.339
F9: C8 1.338
F10: C8 1.337
F11: C8 1.339
C12: N4 1.465, C7 1.534, H18 1.086, H19 1.088

Double bond: O1=N2

SMILES: O=[N+]([O-])N1CC[C@H](C(F)(F)F)C1

---

atom	x (Å)	y (Å)	z (Å)
C1	-0.762	-2.551	1.705
S2	-1.122	-1.187	0.600
O3	-0.669	-1.625	-0.755
C4	0.095	-0.080	1.265
C5	0.347	1.088	0.665
C6	-0.273	1.590	-0.594
B7	0.683	1.288	-1.851
O8	1.337	2.293	-2.508
O9	0.893	0.037	-2.292
H10	0.284	-2.826	1.593
H11	-0.987	-2.248	2.725
H12	-1.405	-3.374	1.406
H13	0.622	-0.397	2.155
H14	1.119	1.710	1.108
H15	-0.461	2.661	-0.497
H16	-1.233	1.100	-0.773
H17	1.140	3.159	-2.155
H18	0.390	-0.633	-1.796

Bonds of each atom but hydrogen, with their lengths:
C1: S2 1.792, H10 1.087, H11 1.088, H12 1.086
S2: C1 1.792, O3 1.494, C4 1.774
O3: S2 1.494
C4: S2 1.774, C5 1.337, H13 1.082
C5: C4 1.337, C6 1.490, H14 1.086
C6: C5 1.490, B7 1.608, H15 1.092, H16 1.093
B7: C6 1.608, O8 1.367, O9 1.343
O8: B7 1.367, H17 0.956
O9: B7 1.343, H18 0.974

Double bonds: S2=O3, C4=C5

SMILES: C[S@](=O)/C=C\CB(O)O

---

atom	x (Å)	y (Å)	z (Å)
C1	-1.608	0.209	-2.199
S2	-1.145	-0.968	-0.926
O3	-2.188	-0.879	0.121
C4	0.269	-0.003	-0.265
Br5	1.715	-0.123	-1.546
C6	0.621	-0.570	1.094
C7	1.474	0.346	1.936
F8	2.706	0.506	1.449
F9	0.926	1.564	2.040
F10	1.595	-0.147	3.171
H11	-2.479	-0.212	-2.696
H12	-1.872	1.146	-1.712
H13	-0.795	0.335	-2.909
H14	-0.034	1.040	-0.203
H15	-0.313	-0.716	1.639
H16	1.129	-1.528	1.003

Bonds of each atom but hydrogen, with their lengths:
C1: S2 1.794, H11 1.088, H12 1.089, H13 1.087
S2: C1 1.794, O3 1.481, C4 1.835
O3: S2 1.481
C4: S2 1.835, Br5 1.936, C6 1.514, H14 1.088
Br5: C4 1.936
C6: C4 1.514, C7 1.509, H15 1.091, H16 1.088
C7: C6 1.509, F8 1.334, F9 1.340, F10 1.335
F8: C7 1.334
F9: C7 1.340
F10: C7 1.335

Double bond: S2=O3

SMILES: C[S@](=O)[C@H](Br)CC(F)(F)F

---

atom	x (Å)	y (Å)	z (Å)
O1	-0.057	0.716	-2.530
N2	0.729	0.384	-1.684
C3	0.117	-0.395	-0.567
F4	-1.201	-0.644	-0.787
C5	0.302	0.417	0.694
S6	-0.197	-0.477	2.180
H7	0.662	-1.340	-0.531
H8	1.359	0.648	0.815
H9	-0.247	1.353	0.601
H10	-1.468	-0.663	1.809

Bonds of each atom but hydrogen, with their lengths:
O1: N2 1.202
N2: O1 1.202, C3 1.493
C3: N2 1.493, F4 1.359, C5 1.511, H7 1.091
F4: C3 1.359
C5: C3 1.511, S6 1.805, H8 1.089, H9 1.089
S6: C5 1.805, H10 1.337

Double bond: O1=N2

SMILES: O=N[C@H](F)CS